Enthalpies of homolysis (calculated, isolated molecules, 298.15 K, from a machine-learned potential, ±0.5 kcal/mol)

CCOC1CCSC(O)C1

bond	radicals formed	enthalpy of homolysis (kcal/mol)
O-H	CCOC1CCSC([O])C1 + [H] (hydrogen atom)	103.1
C-H	[CH2]COC1CCSC(O)C1 + [H] (hydrogen atom)	102.7
C-H	CCOC1[CH]C(O)SCC1 + [H] (hydrogen atom)	101.2
C-H	CCOC1[CH]CSC(O)C1 + [H] (hydrogen atom)	99.4
C-H	CCO[C]1CCSC(O)C1 + [H] (hydrogen atom)	95.9
C-H	C[CH]OC1CCSC(O)C1 + [H] (hydrogen atom)	94.1
C-H	CCOC1C[CH]SC(O)C1 + [H] (hydrogen atom)	93.2
C-H	CCOC1CCS[C](O)C1 + [H] (hydrogen atom)	92.4
C-O	CCOC1C[CH]SCC1 + [OH] (hydroxyl radical)	90.5
C-O	CC[O] + OC1C[CH]CCS1	86.9
C-C	[CH3] (methyl radical) + [CH2]OC1CCSC(O)C1	86.8
C-O	[CH2]C (ethyl radical) + [O]C1CCSC(O)C1	85.6

CSC1CN(OC(C)=O)CCO1

bond	radicals formed	enthalpy of homolysis (kcal/mol)
C-H	[CH2]C(=O)ON1CCOC(SC)C1 + [H] (hydrogen atom)	98.5
C-H	CSC1CN(OC(C)=O)C[CH]O1 + [H] (hydrogen atom)	97.8
C-H	CSC1CN(OC(C)=O)[CH]CO1 + [H] (hydrogen atom)	97.1
C-H	CSC1[CH]N(OC(C)=O)CCO1 + [H] (hydrogen atom)	96.1
C-H	[CH2]SC1CN(OC(C)=O)CCO1 + [H] (hydrogen atom)	95.2
C-H	CS[C]1CN(OC(C)=O)CCO1 + [H] (hydrogen atom)	92.5
C-C	CSC1CN(O[C]=O)CCO1 + [CH3] (methyl radical)	92.0
C-S	[CH3] (methyl radical) + CC(=O)ON1CCOC([S])C1	74.9
C-S	C[S] + CC(=O)ON1C[CH]OCC1	71.2
C-O	CSC1CN([O])CCO1 + C[C]=O (acetyl radical)	66.9
N-O	CSC1C[N]CCO1 + CC([O])=O	53.8

CS(=O)(=O)C(CC1CC1)C(=O)NCC(F)(F)F

bond	radicals formed	enthalpy of homolysis (kcal/mol)
C-F	CS(=O)(=O)C(CC1CC1)C(=O)NC[C](F)F + [F] (fluorine atom)	127.6
N-H	CS(=O)(=O)C(CC1CC1)C(=O)[N]CC(F)(F)F + [H] (hydrogen atom)	110.5
C-H	CS(=O)(=O)C(CC1[CH]C1)C(=O)NCC(F)(F)F + [H] (hydrogen atom)	109.1
C-H	CS(=O)(=O)C(C[C]1CC1)C(=O)NCC(F)(F)F + [H] (hydrogen atom)	107.3
C-H	[CH2]S(=O)(=O)C(CC1CC1)C(=O)NCC(F)(F)F + [H] (hydrogen atom)	104.9
C-N	CS(=O)(=O)C([C]=O)CC1CC1 + [NH]CC(F)(F)F	103.0
C-N	CS(=O)(=O)C(CC1CC1)C([NH])=O + [CH2]C(F)(F)F	99.4
C-C	[CH2]C(C(=O)NCC(F)(F)F)S(C)(=O)=O + [CH]1CC1	98.7
C-H	CS(=O)(=O)C([CH]C1CC1)C(=O)NCC(F)(F)F + [H] (hydrogen atom)	96.1
C-H	CS(=O)(=O)C(CC1CC1)C(=O)N[CH]C(F)(F)F + [H] (hydrogen atom)	95.8
C-H	CS(=O)(=O)[C](CC1CC1)C(=O)NCC(F)(F)F + [H] (hydrogen atom)	94.9
C-C	[CH2]NC(=O)C(CC1CC1)S(C)(=O)=O + F[C](F)F	92.5
C-C	CS(=O)(=O)[CH]CC1CC1 + O=[C]NCC(F)(F)F	90.8
C-C	CS(=O)(=O)[CH]C(=O)NCC(F)(F)F + [CH2]C1CC1	88.1
C-S	[CH3] (methyl radical) + O=C(NCC(F)(F)F)C(CC1CC1)[S](=O)=O	74.3
C-S	C[S](=O)=O + O=C([CH]CC1CC1)NCC(F)(F)F	67.5